Isomers, computed (gas phase, 298.15 K)

**C14H13ClN2 (±0.7 kcal/mol)**

| isomer | relative enthalpy (kcal/mol) |
| --- | --- |
| Nc1ccc(C/N=C/c2ccc(Cl)cc2)cc1 | 0.0 |
| Clc1ccc(-c2ccnc(C3CCC3)n2)cc1 | 6.5 |
| C/N=C(\Cc1ccc(Cl)cc1)c1ccncc1 | 7.7 |

**C8H8O2S (±0.2 kcal/mol)**

| isomer | relative enthalpy (kcal/mol) |
| --- | --- |
| C[S@@](=O)C1=C[C@H]1c1ccco1 | 0.0 |
| C[S@@](=O)C1=C[C@@H]1c1ccco1 | 0.1 |

**C8H15NO2 (±0.5 kcal/mol)**

| isomer | relative enthalpy (kcal/mol) |
| --- | --- |
| CC(C)[C@@H]1CC(=O)N(CO)C1 | 0.0 |
| CCCN(C)C(=O)CC(C)=O | 7.9 |
| COC(=O)C1CCN(C)CC1 | 16.4 |

**C3H5FO2 (±0.3 kcal/mol)**

| isomer | relative enthalpy (kcal/mol) |
| --- | --- |
| CC(=O)OCF | 0.0 |
| CC(=O)[C@@H](O)F | 6.1 |
| O=CC[C@@H](O)F | 9.9 |
| COC(=O)CF | 9.9 |
| O=C(CO)CF | 17.6 |
| OC/C(O)=C/F | 28.5 |

**C12H15NO2 (±0.2 kcal/mol)**

| isomer | relative enthalpy (kcal/mol) |
| --- | --- |
| O=[N+]([O-])[C@@H]1CCC[C@H]1Cc1ccccc1 | 0.0 |
| O=[N+]([O-])[C@@H]1CCC[C@@H]1Cc1ccccc1 | 0.5 |

**C11H9FN2 (±0.6 kcal/mol)**

| isomer | relative enthalpy (kcal/mol) |
| --- | --- |
| Cc1nccc(-c2ccc(F)cc2)n1 | 0.0 |
| Fc1ccnc(Cc2ccccc2)n1 | 0.9 |

**C10H16FN5O3S (±0.3 kcal/mol)**

| isomer | relative enthalpy (kcal/mol) |
| --- | --- |
| COc1nc(C)c(N(O)CNN/C=N/O)c(SC)c1F | 0.0 |
| COc1nc(C)c(N(O)CNN/C=N\O)c(SC)c1F | 0.4 |

**C10H10N2O (±0.6 kcal/mol)**

| isomer | relative enthalpy (kcal/mol) |
| --- | --- |
| CC(=O)Nc1cccc(CC#N)c1 | 0.0 |
| CNC(=O)Cc1ccc(C#N)cc1 | 2.5 |
| Nc1ccc(-c2ccc(O)[nH]2)cc1 | 9.2 |
| C=Cc1ccc2nc(CO)[nH]c2c1 | 13.1 |
| CC(=O)c1cccc(NCC#N)c1 | 17.5 |
| OCc1cc(-c2ccccc2)n[nH]1 | 19.6 |
| Oc1cc(Cc2ccccc2)n[nH]1 | 20.4 |
| COc1ccc(-c2ccn[nH]2)cc1 | 27.5 |
| N#CC/C=C(\O)Cc1ccncc1 | 28.0 |
| N#Cc1cc(CO)nc(C2CC2)c1 | 34.2 |
| C#CCNc1cccc(C(N)=O)c1 | 38.7 |
| C=CCc1cc(-c2ccco2)n[nH]1 | 45.3 |